Computed enthalpies of isomers of C15H17N3O (isolated molecules, 298.15 K, from a machine-learned potential, ±1.2 kJ/mol)

isomer	relative enthalpy (kJ/mol)
O/N=C\[C@H]1CCCc2ccc3nccnc3c2CC1	0.0
O/N=C/[C@H]1CCCc2ccc3nccnc3c2CC1	23.1